**Calculated conformers of CC(C)[C@@]12CCCCC[C@@H]1[C@H](NN)NCC2 (gas phase, atoms numbered as in the SMILES, hydrogens last, from a machine-learned potential, ±0.4 kJ/mol)**

conformer: shape, energy above the lowest (kJ/mol)
1: C1-C2-C4-C5 56°; C10-C11-N12-N13 175°; C11-N12-N13-H37 -151°, 0.0
2: C1-C2-C4-C5 -56°; C10-C11-N12-N13 177°; C11-N12-N13-H37 98°; C2 on C4 axial; C5 on C4 equatorial; C9 on C10 axial; N12 on C11 equatorial, 0.4
3: C1-C2-C4-C5 -56°; C10-C11-N12-N13 168°; C11-N12-N13-H37 -84°; C2 on C4 axial; C5 on C4 equatorial; C9 on C10 axial; N12 on C11 equatorial, 7.0
4: C1-C2-C4-C5 -173°; C10-C11-N12-N13 163°; C11-N12-N13-H37 -171°; C2 on C4 equatorial; C5 on C4 axial; C9 on C10 equatorial; N12 on C11 axial, 9.9